Acidities (calculated, gas phase, 298.15 K, ±0.6 kcal/mol)

**COC(=O)c1cccc(S(=O)(=O)NCF)c1**

ion formed	atom	deprotonation enthalpy (kcal/mol)
COC(=O)c1cccc(S(=O)(=O)[N-]CF)c1	N	332.6

**COC(=O)c1cccc(S(=O)(=O)NCN(C)C)c1**

ion formed	atom	deprotonation enthalpy (kcal/mol)
COC(=O)c1cccc(S(=O)(=O)[N-]CN(C)C)c1	N	337.5

**COC(=O)c1cccc(S(=O)(=O)NCO)c1**

ion formed	atom	deprotonation enthalpy (kcal/mol)
COC(=O)c1cccc(S(=O)(=O)[N-]CO)c1	N	335.0

**COCNS(=O)(=O)c1cccc(C(=O)O)c1**

ion formed	atom	deprotonation enthalpy (kcal/mol)
COCNS(=O)(=O)c1cccc(C(=O)[O-])c1	O	330.2
COC[N-]S(=O)(=O)c1cccc(C(=O)O)c1	N	334.9

**COCNS(=O)(=O)c1cccc(C(C)(C)C)c1**

ion formed	atom	deprotonation enthalpy (kcal/mol)
COC[N-]S(=O)(=O)c1cccc(C(C)(C)C)c1	N	339.8

**COCNS(=O)(=O)c1cccc(C)c1**

ion formed	atom	deprotonation enthalpy (kcal/mol)
COC[N-]S(=O)(=O)c1cccc(C)c1	N	339.7